Bonds broken and formed, computed (isolated molecules, 298.15 K, bond dissociation enthalpies in kcal/mol, ±0.5 kcal/mol):

CS(=O)CNC(=O)CN + chlorine (ClCl) → NCl + CS(=O)CNC(=O)CCl; broken N-C in CS(=O)CNC(=O)CN 83.8, Cl-Cl in chlorine (ClCl) 57.8; formed N-Cl in NCl 61.3, C-Cl in CS(=O)CNC(=O)CCl 78.9; ΔH 141.6 - 140.2 = 1.4 kcal/mol